## Bonds broken and formed (computed, isolated molecules, 298.15 K, bond dissociation enthalpies in kJ/mol, ±2 kJ/mol)

COC1CCCCO1 + Cl (hydrogen chloride) → COC1CCC(Cl)CO1 + [H][H] (hydrogen)
Broken: C-H in COC1CCCCO1 419, Cl-H in Cl (hydrogen chloride) 431
Formed: C-Cl in COC1CCC(Cl)CO1 362, H-H in [H][H] (hydrogen) 435
ΔH = 850 - 797 = 53 kJ/mol

CS(=O)(=O)C1CCCC(C(F)(F)F)O1 + CCl (chloromethane) → CS(C)(=O)=O (dimethyl sulfone) + FC(F)(F)C1CCCC(Cl)O1
Broken: S-C in CS(=O)(=O)C1CCCC(C(F)(F)F)O1 281, C-Cl in CCl (chloromethane) 350
Formed: S-C in CS(C)(=O)=O (dimethyl sulfone) 302, C-Cl in FC(F)(F)C1CCCC(Cl)O1 356
ΔH = 631 - 658 = -27 kJ/mol

CS(=O)(=O)C1CCCC(C(N)=O)O1 + C (methane) → CN (methylamine) + CS(=O)(=O)C1CCCC(C=O)O1
Broken: N-C in CS(=O)(=O)C1CCCC(C(N)=O)O1 426, C-H in C (methane) 438
Formed: N-C in CN (methylamine) 352, C-H in CS(=O)(=O)C1CCCC(C=O)O1 377
ΔH = 864 - 729 = 135 kJ/mol